## Computed bonds broken and formed (isolated molecules, 298.15 K, bond dissociation enthalpies in kcal/mol, from a machine-learned potential, ±0.5 kcal/mol)

C#CCCOC(C)=O + Cl (hydrogen chloride) → C#CCCl (chloromethylacetylene) + COC(C)=O (methyl acetate): ΔH 12.2 kcal/mol
  broken: C-C in C#CCCOC(C)=O 78.2, Cl-H in Cl (hydrogen chloride) 103.0
  formed: C-Cl in C#CCCl (chloromethylacetylene) 69.6, C-H in COC(C)=O (methyl acetate) 99.4